## Computed enthalpies of isomers (isolated molecules, 298.15 K)

### C14H16N2O2S3 (±0.9 kcal/mol)

| isomer | relative enthalpy (kcal/mol) |
| --- | --- |
| NC(CO)(CO)Sc1cc(S)cc(/C=C\c2nccs2)c1 | 0.0 |
| CS(=O)(=O)[C@@H]1CCN(Cc2ccccc2)c2cnsc2S1 | 6.6 |

### C3H2F3N3OS (±0.5 kcal/mol)

| isomer | relative enthalpy (kcal/mol) |
| --- | --- |
| Nc1nc(OC(F)(F)F)ns1 | 0.0 |
| FC(F)(F)Oc1nc(S)n[nH]1 | 16.3 |
| FC(F)(F)Oc1nnc(S)[nH]1 | 23.4 |
| FC(F)(F)COc1nnsn1 | 32.1 |
| FC(F)(F)OCc1nnns1 | 39.5 |
| ONc1nsc(C(F)(F)F)n1 | 44.5 |
| FC(F)(F)CSc1nnon1 | 68.4 |

### C19H33NO2 (±0.3 kcal/mol)

| isomer | relative enthalpy (kcal/mol) |
| --- | --- |
| O[C@@H]([C@@H]1CCC[C@@H]2CCN[C@H]21)[C@@H]1[C@H]2CC[C@@H]2CCCC[C@@H]1O | 0.0 |
| O[C@@H]([C@H]1CCC[C@@H]2CCN[C@@H]21)[C@@H]1[C@@H]2CC[C@@H]2CCCC[C@H]1O | 1.5 |
| O[C@@H]([C@@H]1CCC[C@H]2CCN[C@H]21)[C@@H]1[C@@H]2CC[C@@H]2CCCC[C@H]1O | 4.0 |
| O[C@@H]([C@@H]1CCC[C@H]2CCN[C@@H]21)[C@@H]1[C@@H]2CC[C@@H]2CCCC[C@H]1O | 10.1 |

### C18H31N (±0.3 kcal/mol)

| isomer | relative enthalpy (kcal/mol) |
| --- | --- |
| C(=N/[C@@H]1CCC[C@H]2CCCC[C@@H]21)/C1CCCCCC1 | 0.0 |
| C(=N/[C@@H]1CCC[C@H]2CCCC[C@H]21)/C1CCCCCC1 | 2.4 |
| C(=N/[C@@H]1CCC[C@@H]2CCCC[C@@H]21)/C1CCCCCC1 | 4.1 |
| C(=N/[C@@H]1CCC[C@@H]2CCCC[C@H]21)/C1CCCCCC1 | 6.3 |

### C6H7NO5 (±0.5 kcal/mol)

| isomer | relative enthalpy (kcal/mol) |
| --- | --- |
| COC(=O)[C@@H](O)C(=O)OCC#N | 0.0 |
| C=C[C@@H](O/C=C/C(=O)O)[N+](=O)[O-] | 73.3 |

### C4H3N3O3 (±0.5 kcal/mol)

| isomer | relative enthalpy (kcal/mol) |
| --- | --- |
| O=C(O)Oc1ccnnn1 | 0.0 |
| O=[N+]([O-])c1cnc(O)nc1 | 26.8 |
| O=[N+]([O-])c1ccnc(O)n1 | 27.2 |
| O=[N+]([O-])c1nccc(O)n1 | 28.8 |
| O=[N+]([O-])c1cnc(O)cn1 | 33.3 |
| O=Cc1nc([N+](=O)[O-])c[nH]1 | 34.7 |
| O=[N+]([O-])c1ncc(O)cn1 | 41.2 |
| O=[N+]([O-])c1ccc(O)nn1 | 51.8 |

### C13H23NOS (±0.7 kcal/mol)

| isomer | relative enthalpy (kcal/mol) |
| --- | --- |
| OCN1CCC[C@@H]2SC[C@@H]3CCCC[C@H]3[C@@H]21 | 0.0 |
| CCO[C@@]12CC[C@H]3CCC[C@@H]3[C@H]1CSCN2 | 2.1 |
| CN[C@@H]1OCC[C@@H]2[C@H]1CC[C@H]1SCCC[C@@H]21 | 6.9 |
| OCCN1C[C@@H]2CCSC[C@H]3CCC[C@]32C1 | 14.8 |
| CC[C@@H]1CNC[C@]2(C(C)=O)CC[C@]2(SC)C1 | 24.7 |
| C1CCCC(OC[C@@H]2CC[C@H]3S[C@H]3N2)CC1 | 25.3 |
| N[C@@H]1CCC[C@@H]1S[C@H]1C[C@@H]2CC[C@H]2CCO1 | 30.6 |
| C[C@@H]([C@@H]1C[C@@H]2CC[C@@H](S)[C@@H]2C1)[C@H]1CCNO1 | 40.3 |

### C11H20N2O2S (±0.3 kcal/mol)

| isomer | relative enthalpy (kcal/mol) |
| --- | --- |
| ON[C@@]12CCCS[C@@H]1CCC[C@H]1OCN[C@@H]12 | 0.0 |
| ON[C@@]12CCCS[C@H]1CCC[C@@H]1OCN[C@H]12 | 1.5 |
| ON[C@@]12CCCS[C@@H]1CCC[C@@H]1OCN[C@H]12 | 2.0 |
| ON[C@@]12CCCS[C@H]1CCC[C@@H]1OCN[C@@H]12 | 3.8 |